# Reaction enthalpies from bond strengths, computed (gas phase, 298.15 K, bond dissociation enthalpies in kJ/mol, from a machine-learned potential, ±2 kJ/mol)

O=[N+]([O-])c1cc(F)on1 + ammonia, N -> NF + O=[N+]([O-])c1ccon1; broken F-C in O=[N+]([O-])c1cc(F)on1 541.4, N-H in ammonia, N 448.6; formed F-N in NF 291.8, C-H in O=[N+]([O-])c1ccon1 501.8; ΔH 990.0 - 793.6 = 196.4 kJ/mol